Calculated electron affinities of radicals (isolated molecules, 298.15 K, ±2 kJ/mol):

radical: anion, electron affinity (kJ/mol)
CN1CCC(C[O])CC1: CN1CCC(C[O-])CC1, 185
CN1CCC([NH])CC1: CN1CCC([NH-])CC1, 87
CN1CCC([S])CC1: CN1CCC([S-])CC1, 207
COC(=O)[C]1CCN(Br)CC1: COC(=O)[C-]1CCN(Br)CC1, 173
COC(=O)[C]1CCN(C(=O)OC)CC1: COC(=O)[C-]1CCN(C(=O)OC)CC1, 167
COC(=O)[C]1CCN(C(C)=O)CC1: COC(=O)[C-]1CCN(C(C)=O)CC1, 172
[CH2]C(=O)N1CCC(C(=O)OC)CC1: [CH2-]C(=O)N1CCC(C(=O)OC)CC1, 167
COC(=O)[C]1CCN(C(C)C)CC1: COC(=O)[C-]1CCN(C(C)C)CC1, 144
COC(=O)[C]1CCN(C(F)(F)F)CC1: COC(=O)[C-]1CCN(C(F)(F)F)CC1, 176
COC(=O)[C]1CCN(C(N)=O)CC1: COC(=O)[C-]1CCN(C(N)=O)CC1, 170
COC(=O)C1CCN(C([NH])=O)CC1: COC(=O)C1CCN(C([NH-])=O)CC1, 264